## Reaction energies, computed (isolated molecules, 298.15 K, ±0.02 to 0.05 eV)

| reaction | heat of reaction (eV) | ΔG (eV) | log10 K |
| --- | --- | --- | --- |
| BrCCC1CC1C1CO1 = C=CC1CC1C1CO1 + Br | 0.720 | 0.274 | -4.6 |
| ClCCC1CC1C1CO1 = C=CC1CC1C1CO1 + Cl | 0.641 | 0.182 | -3.1 |
| CCC1CC1C1CO1 = C=CC1CC1C1CO1 + [H][H] | 1.287 | 0.923 | -15.6 |
| CC(Br)C1CC1C1CO1 = C=CC1CC1C1CO1 + Br | 0.882 | 0.424 | -7.2 |
| CC(=O)COc1ccc([N+](=O)[O-])c(C(N)=O)c1 + O = CC(=O)COc1cccc(C(N)=O)c1 + O[N+](=O)[O-] | 1.036 | 0.967 | -16.3 |
| NC(=O)c1cccc(OCC(=O)CCl)c1 + Cl = CC(=O)COc1cccc(C(N)=O)c1 + ClCl | 1.027 | 0.991 | -16.8 |
| CC(=O)COc1cccc(C(N)=O)c1Cl + Cl = CC(=O)COc1cccc(C(N)=O)c1 + ClCl | 1.059 | 1.026 | -17.4 |
| CC(O)(O)COc1cccc(C(N)=O)c1 = CC(=O)COc1cccc(C(N)=O)c1 + O | 0.276 | -0.239 | 4.0 |
| Nc1nc(Cc2ccccc2)c(Cl)s1 + Cl = Nc1nc(Cc2ccccc2)cs1 + ClCl | 1.100 | 1.073 | -18.1 |
| Cc1ccccc1 + Cc1csc(N)n1 = Nc1nc(Cc2ccccc2)cs1 + C | -0.093 | 0.043 | -0.7 |
| Nc1nc(Cc2ccccc2[N+](=O)[O-])cs1 + O = Nc1nc(Cc2ccccc2)cs1 + O[N+](=O)[O-] | 1.274 | 1.184 | -20.0 |
| Nc1nc(Cc2cccc([N+](=O)[O-])c2)cs1 + O = Nc1nc(Cc2ccccc2)cs1 + O[N+](=O)[O-] | 1.361 | 1.284 | -21.7 |
| CC(=NO)c1c(O)cnnc1C=Cc1ccc(Nc2ncsn2)cc1 + O = CC(=O)c1c(O)cnnc1C=Cc1ccc(Nc2ncsn2)cc1 + NO | 0.492 | 0.427 | -7.2 |
| CC(=O)c1c(C=Cc2ccc(Nc3ncsn3)cc2)nnc(Cl)c1O + Cl = CC(=O)c1c(O)cnnc1C=Cc1ccc(Nc2ncsn2)cc1 + ClCl | 1.202 | 1.173 | -19.8 |
| CC(=O)c1c(O)cnnc1C=Cc1ccc(Nc2nsc(Cl)n2)cc1 + Cl = CC(=O)c1c(O)cnnc1C=Cc1ccc(Nc2ncsn2)cc1 + ClCl | 1.149 | 1.116 | -18.9 |
| CC(O)c1c(O)cnnc1C=Cc1ccc(Nc2ncsn2)cc1 = CC(=O)c1c(O)cnnc1C=Cc1ccc(Nc2ncsn2)cc1 + [H][H] | 0.570 | 0.212 | -3.6 |
| COP(=O)(CCl)OCc1ccc(N)cc1 + Cl = COP(C)(=O)OCc1ccc(N)cc1 + ClCl | 0.956 | 0.940 | -15.9 |
| COP(C)(=O)O + Nc1ccc(CO)cc1 = COP(C)(=O)OCc1ccc(N)cc1 + O | -0.193 | -0.062 | 1.0 |
| CO + CP(=O)(O)OCc1ccc(N)cc1 = COP(C)(=O)OCc1ccc(N)cc1 + O | -0.135 | -0.071 | 1.2 |
| COP(C)(=O)OC + Cc1ccc(N)cc1 = COP(C)(=O)OCc1ccc(N)cc1 + C | -0.330 | -0.124 | 2.1 |
| O=C(Cc1sccc1[N+](=O)[O-])SCC1CO1 + O = O=C(Cc1cccs1)SCC1CO1 + O[N+](=O)[O-] | 1.284 | 1.201 | -20.3 |
| O=C(Cc1cccs1)SCC1(Cl)CO1 + Cl = O=C(Cc1cccs1)SCC1CO1 + ClCl | 1.377 | 1.319 | -22.3 |
| O=C(Cc1cccs1)SCC(O)CO = O=C(Cc1cccs1)SCC1CO1 + O | 1.134 | 0.612 | -10.3 |
| CN=C(C)C=NCN(C)C + O = CC(=O)C=NCN(C)C + CN | 0.156 | 0.103 | -1.7 |
| CC(C=NCN(C)C)=NO + O = CC(=O)C=NCN(C)C + NO | 0.508 | 0.420 | -7.1 |
| CC + CN(C)CN=CC=O = CC(=O)C=NCN(C)C + C | -0.451 | -0.428 | 7.2 |
| CN(C)CN=CC(=O)CCl + Cl = CC(=O)C=NCN(C)C + ClCl | 1.043 | 0.997 | -16.9 |
| CC=O + Cc1cnns1 = CC(=O)c1cnns1 + C | -0.320 | -0.221 | 3.7 |
| CN=C(C)c1cnns1 + O = CC(=O)c1cnns1 + CN | 0.112 | 0.083 | -1.4 |
| CC(=NO)c1cnns1 + O = CC(=O)c1cnns1 + NO | 0.532 | 0.476 | -8.1 |
| CC(=O)c1snnc1[N+](=O)[O-] + O = CC(=O)c1cnns1 + O[N+](=O)[O-] | 0.795 | 0.730 | -12.3 |